# Bond strengths (calculated, gas phase, 298.15 K, machine-learned potential, ±2 kJ/mol)

## CSC=CC=O

{"bond": "C-S", "radicals_formed": "methyl radical, [CH3] + O=CC=C[S]", "bond_dissociation_enthalpy_kj_per_mol": 296.1}
{"bond": "C-S", "radicals_formed": "C[S] + [CH]=CC=O", "bond_dissociation_enthalpy_kj_per_mol": 366.6}
{"bond": "C-C", "radicals_formed": "[CH]=CSC + formyl radical, [CH]=O", "bond_dissociation_enthalpy_kj_per_mol": 414.5}
{"bond": "C-H", "radicals_formed": "[CH2]SC=CC=O + hydrogen atom, [H]", "bond_dissociation_enthalpy_kj_per_mol": 395.3}
{"bond": "C-H", "radicals_formed": "CS[C]=CC=O + hydrogen atom, [H]", "bond_dissociation_enthalpy_kj_per_mol": 441.6}
{"bond": "C-H", "radicals_formed": "CSC=[C]C=O + hydrogen atom, [H]", "bond_dissociation_enthalpy_kj_per_mol": 459.3}
{"bond": "C-H", "radicals_formed": "CSC=C[C]=O + hydrogen atom, [H]", "bond_dissociation_enthalpy_kj_per_mol": 376.4}

## Cc1nc2ccc(CN)cc2n1C

{"bond": "C-C", "radicals_formed": "methyl radical, [CH3] + Cn1[c]nc2ccc(CN)cc21", "bond_dissociation_enthalpy_kj_per_mol": 458.1}
{"bond": "C-C", "radicals_formed": "Cc1nc2cc[c]cc2n1C + [CH2]N", "bond_dissociation_enthalpy_kj_per_mol": 399.9}
{"bond": "C-N", "radicals_formed": "[CH2]c1ccc2nc(C)n(C)c2c1 + amino radical, [NH2]", "bond_dissociation_enthalpy_kj_per_mol": 304.5}
{"bond": "C-N", "radicals_formed": "CC1=Nc2ccc(CN)cc2[N]1 + methyl radical, [CH3]", "bond_dissociation_enthalpy_kj_per_mol": 345.8}
{"bond": "C-H", "radicals_formed": "[CH2]c1nc2ccc(CN)cc2n1C + hydrogen atom, [H]", "bond_dissociation_enthalpy_kj_per_mol": 376.9}
{"bond": "C-H", "radicals_formed": "Cc1nc2[c]cc(CN)cc2n1C + hydrogen atom, [H]", "bond_dissociation_enthalpy_kj_per_mol": 477.7}
{"bond": "C-H", "radicals_formed": "Cc1nc2c[c]c(CN)cc2n1C + hydrogen atom, [H]", "bond_dissociation_enthalpy_kj_per_mol": 471.9}
{"bond": "C-H", "radicals_formed": "Cc1nc2ccc([CH]N)cc2n1C + hydrogen atom, [H]", "bond_dissociation_enthalpy_kj_per_mol": 337.0}
{"bond": "N-H", "radicals_formed": "Cc1nc2ccc(C[NH])cc2n1C + hydrogen atom, [H]", "bond_dissociation_enthalpy_kj_per_mol": 416.8}
{"bond": "C-H", "radicals_formed": "Cc1nc2ccc(CN)[c]c2n1C + hydrogen atom, [H]", "bond_dissociation_enthalpy_kj_per_mol": 474.4}
{"bond": "C-H", "radicals_formed": "[CH2]n1c(C)nc2ccc(CN)cc21 + hydrogen atom, [H]", "bond_dissociation_enthalpy_kj_per_mol": 390.0}